## Conformers of C#CC[C@H](Cl)P(C)C, computed (isolated molecules, atoms numbered as in the SMILES, hydrogens last, ±0.4 kJ/mol)

conformer: shape | ΔE (kJ/mol)
1: C2-C3-C4-Cl5 -64°; C3-C4-P6-C7 175° | 0.00
2: C2-C3-C4-Cl5 -169°; C3-C4-P6-C7 176° | 0.78
3: C2-C3-C4-Cl5 65°; C3-C4-P6-C7 -174° | 1.46
4: C2-C3-C4-Cl5 -65°; C3-C4-P6-C7 -173° | 3.84
5: C2-C3-C4-Cl5 -165°; C3-C4-P6-C7 -78° | 4.64